## Bond dissociation enthalpy by substituent (computed, gas phase, 298.15 K, ±2 kJ/mol)

{"substituent": "4-methoxyphenyl", "molecule": "COc1ccc(CC(=O)C(=O)CC#N)cc1", "product": "COc1ccc([CH]C(=O)C(=O)CC#N)cc1 + [H]", "bond_dissociation_enthalpy_kj_per_mol": 333}
{"substituent": "vinyl", "molecule": "C=CCC(=O)C(=O)CC#N", "product": "C=C[CH]C(=O)C(=O)CC#N + [H]", "bond_dissociation_enthalpy_kj_per_mol": 336}
{"substituent": "benzyl", "molecule": "N#CCC(=O)C(=O)CCc1ccccc1", "product": "N#CCC(=O)C(=O)[CH]Cc1ccccc1 + [H]", "bond_dissociation_enthalpy_kj_per_mol": 381}
{"substituent": "chloromethyl", "molecule": "N#CCC(=O)C(=O)CCCl", "product": "N#CCC(=O)C(=O)[CH]CCl + [H]", "bond_dissociation_enthalpy_kj_per_mol": 383}
{"substituent": "H", "molecule": "CC(=O)C(=O)CC#N", "product": "[CH2]C(=O)C(=O)CC#N + [H]", "bond_dissociation_enthalpy_kj_per_mol": 398}
{"substituent": "difluoromethyl", "molecule": "N#CCC(=O)C(=O)CC(F)F", "product": "N#CCC(=O)C(=O)[CH]C(F)F + [H]", "bond_dissociation_enthalpy_kj_per_mol": 398}
{"substituent": "trifluoromethyl", "molecule": "N#CCC(=O)C(=O)CC(F)(F)F", "product": "N#CCC(=O)C(=O)[CH]C(F)(F)F + [H]", "bond_dissociation_enthalpy_kj_per_mol": 408}

{"substituent": "methylthio", "molecule": "CSCC(C)CC(F)(F)F", "product": "[CH2]C(CSC)CC(F)(F)F + [H]", "bond_dissociation_enthalpy_kj_per_mol": 423}
{"substituent": "tert-butyl", "molecule": "CC(CC(C)(C)C)CC(F)(F)F", "product": "[CH2]C(CC(C)(C)C)CC(F)(F)F + [H]", "bond_dissociation_enthalpy_kj_per_mol": 425}
{"substituent": "ethyl", "molecule": "CCCC(C)CC(F)(F)F", "product": "[CH2]C(CCC)CC(F)(F)F + [H]", "bond_dissociation_enthalpy_kj_per_mol": 426}
{"substituent": "methyl", "molecule": "CCC(C)CC(F)(F)F", "product": "[CH2]C(CC)CC(F)(F)F + [H]", "bond_dissociation_enthalpy_kj_per_mol": 426}
{"substituent": "amino", "molecule": "CC(CN)CC(F)(F)F", "product": "[CH2]C(CN)CC(F)(F)F + [H]", "bond_dissociation_enthalpy_kj_per_mol": 426}
{"substituent": "vinyl", "molecule": "C=CCC(C)CC(F)(F)F", "product": "[CH2]C(CC=C)CC(F)(F)F + [H]", "bond_dissociation_enthalpy_kj_per_mol": 426}
{"substituent": "methoxy", "molecule": "COCC(C)CC(F)(F)F", "product": "[CH2]C(COC)CC(F)(F)F + [H]", "bond_dissociation_enthalpy_kj_per_mol": 427}
{"substituent": "aminomethyl", "molecule": "CC(CCN)CC(F)(F)F", "product": "[CH2]C(CCN)CC(F)(F)F + [H]", "bond_dissociation_enthalpy_kj_per_mol": 427}
{"substituent": "acetoxy", "molecule": "CC(=O)OCC(C)CC(F)(F)F", "product": "[CH2]C(COC(C)=O)CC(F)(F)F + [H]", "bond_dissociation_enthalpy_kj_per_mol": 427}
{"substituent": "dimethylamino", "molecule": "CC(CN(C)C)CC(F)(F)F", "product": "[CH2]C(CN(C)C)CC(F)(F)F + [H]", "bond_dissociation_enthalpy_kj_per_mol": 427}
{"substituent": "hydroxy", "molecule": "CC(CO)CC(F)(F)F", "product": "[CH2]C(CO)CC(F)(F)F + [H]", "bond_dissociation_enthalpy_kj_per_mol": 427}
{"substituent": "cyclopropyl", "molecule": "CC(CC1CC1)CC(F)(F)F", "product": "[CH2]C(CC1CC1)CC(F)(F)F + [H]", "bond_dissociation_enthalpy_kj_per_mol": 427}
{"substituent": "carbamoyl", "molecule": "CC(CC(N)=O)CC(F)(F)F", "product": "[CH2]C(CC(N)=O)CC(F)(F)F + [H]", "bond_dissociation_enthalpy_kj_per_mol": 427}
{"substituent": "H", "molecule": "CC(C)CC(F)(F)F", "product": "[CH2]C(C)CC(F)(F)F + [H]", "bond_dissociation_enthalpy_kj_per_mol": 427}
{"substituent": "chloro", "molecule": "CC(CCl)CC(F)(F)F", "product": "[CH2]C(CCl)CC(F)(F)F + [H]", "bond_dissociation_enthalpy_kj_per_mol": 428}
{"substituent": "bromo", "molecule": "CC(CBr)CC(F)(F)F", "product": "[CH2]C(CBr)CC(F)(F)F + [H]", "bond_dissociation_enthalpy_kj_per_mol": 428}
{"substituent": "phenyl", "molecule": "CC(Cc1ccccc1)CC(F)(F)F", "product": "[CH2]C(Cc1ccccc1)CC(F)(F)F + [H]", "bond_dissociation_enthalpy_kj_per_mol": 429}
{"substituent": "formyl", "molecule": "CC(CC=O)CC(F)(F)F", "product": "[CH2]C(CC=O)CC(F)(F)F + [H]", "bond_dissociation_enthalpy_kj_per_mol": 429}
{"substituent": "methoxycarbonyl", "molecule": "COC(=O)CC(C)CC(F)(F)F", "product": "[CH2]C(CC(=O)OC)CC(F)(F)F + [H]", "bond_dissociation_enthalpy_kj_per_mol": 429}
{"substituent": "carboxy", "molecule": "CC(CC(=O)O)CC(F)(F)F", "product": "[CH2]C(CC(=O)O)CC(F)(F)F + [H]", "bond_dissociation_enthalpy_kj_per_mol": 429}

{"substituent": "acetamido", "molecule": "CC(=O)Nc1cccc(OP(=O)(O)O)c1", "product": "CC(=O)Nc1[c]c(OP(=O)(O)O)ccc1 + [H]", "bond_dissociation_enthalpy_kj_per_mol": 460}
{"substituent": "carboxymethyl", "molecule": "O=C(O)Cc1cccc(OP(=O)(O)O)c1", "product": "O=C(O)Cc1[c]c(OP(=O)(O)O)ccc1 + [H]", "bond_dissociation_enthalpy_kj_per_mol": 470}
{"substituent": "silyl", "molecule": "O=P(O)(O)Oc1cccc([SiH3])c1", "product": "O=P(O)(O)Oc1[c]c([SiH3])ccc1 + [H]", "bond_dissociation_enthalpy_kj_per_mol": 473}
{"substituent": "isopropenyl", "molecule": "C=C(C)c1cccc(OP(=O)(O)O)c1", "product": "C=C(C)c1[c]c(OP(=O)(O)O)ccc1 + [H]", "bond_dissociation_enthalpy_kj_per_mol": 476}
{"substituent": "methylsulfinyl", "molecule": "CS(=O)c1cccc(OP(=O)(O)O)c1", "product": "CS(=O)c1[c]c(OP(=O)(O)O)ccc1 + [H]", "bond_dissociation_enthalpy_kj_per_mol": 477}
{"substituent": "isopropyl", "molecule": "CC(C)c1cccc(OP(=O)(O)O)c1", "product": "CC(C)c1[c]c(OP(=O)(O)O)ccc1 + [H]", "bond_dissociation_enthalpy_kj_per_mol": 477}
{"substituent": "propargyl", "molecule": "C#CCc1cccc(OP(=O)(O)O)c1", "product": "C#CCc1[c]c(OP(=O)(O)O)ccc1 + [H]", "bond_dissociation_enthalpy_kj_per_mol": 478}
{"substituent": "phenyl", "molecule": "O=P(O)(O)Oc1cccc(-c2ccccc2)c1", "product": "O=P(O)(O)Oc1[c]c(-c2ccccc2)ccc1 + [H]", "bond_dissociation_enthalpy_kj_per_mol": 478}
{"substituent": "aminomethyl", "molecule": "NCc1cccc(OP(=O)(O)O)c1", "product": "NCc1[c]c(OP(=O)(O)O)ccc1 + [H]", "bond_dissociation_enthalpy_kj_per_mol": 478}
{"substituent": "cyclopropyl", "molecule": "O=P(O)(O)Oc1cccc(C2CC2)c1", "product": "O=P(O)(O)Oc1[c]c(C2CC2)ccc1 + [H]", "bond_dissociation_enthalpy_kj_per_mol": 480}
{"substituent": "methyl", "molecule": "Cc1cccc(OP(=O)(O)O)c1", "product": "Cc1[c]c(OP(=O)(O)O)ccc1 + [H]", "bond_dissociation_enthalpy_kj_per_mol": 480}
{"substituent": "hydroxymethyl", "molecule": "O=P(O)(O)Oc1cccc(CO)c1", "product": "O=P(O)(O)Oc1[c]c(CO)ccc1 + [H]", "bond_dissociation_enthalpy_kj_per_mol": 480}
{"substituent": "2-hydroxyethyl", "molecule": "O=P(O)(O)Oc1cccc(CCO)c1", "product": "O=P(O)(O)Oc1[c]c(CCO)ccc1 + [H]", "bond_dissociation_enthalpy_kj_per_mol": 481}
{"substituent": "chloromethyl", "molecule": "O=P(O)(O)Oc1cccc(CCl)c1", "product": "O=P(O)(O)Oc1[c]c(CCl)ccc1 + [H]", "bond_dissociation_enthalpy_kj_per_mol": 481}
{"substituent": "H", "molecule": "phenyl phosphate (O=P(O)(O)Oc1ccccc1)", "product": "O=P(O)(O)Oc1[c]cccc1 + [H]", "bond_dissociation_enthalpy_kj_per_mol": 482}
{"substituent": "carboxy", "molecule": "O=C(O)c1cccc(OP(=O)(O)O)c1", "product": "O=C(O)c1[c]c(OP(=O)(O)O)ccc1 + [H]", "bond_dissociation_enthalpy_kj_per_mol": 484}
{"substituent": "formyl", "molecule": "O=Cc1cccc(OP(=O)(O)O)c1", "product": "O=Cc1[c]c(OP(=O)(O)O)ccc1 + [H]", "bond_dissociation_enthalpy_kj_per_mol": 484}
{"substituent": "hydroxy", "molecule": "O=P(O)(O)Oc1cccc(O)c1", "product": "O=P(O)(O)Oc1[c]c(O)ccc1 + [H]", "bond_dissociation_enthalpy_kj_per_mol": 485}
{"substituent": "propynyl", "molecule": "CC#Cc1cccc(OP(=O)(O)O)c1", "product": "CC#Cc1[c]c(OP(=O)(O)O)ccc1 + [H]", "bond_dissociation_enthalpy_kj_per_mol": 486}
{"substituent": "chloro", "molecule": "O=P(O)(O)Oc1cccc(Cl)c1", "product": "O=P(O)(O)Oc1[c]c(Cl)ccc1 + [H]", "bond_dissociation_enthalpy_kj_per_mol": 488}